# Reaction enthalpies from bond strengths, computed (isolated molecules, 298.15 K, bond dissociation enthalpies in kJ/mol, machine-learned potential, ±1.9 kJ/mol)

N#CCC[N+](=O)[O-] + Br (hydrogen bromide) -> N#CCC(Br)[N+](=O)[O-] + [H][H] (hydrogen); broken C-H in N#CCC[N+](=O)[O-] 408.8, Br-H in Br (hydrogen bromide) 364.7; formed C-Br in N#CCC(Br)[N+](=O)[O-] 258.7, H-H in [H][H] (hydrogen) 435.4; ΔH 773.5 - 694.1 = 79.4 kJ/mol